Geometry and vibrations (computed, isolated molecules, Å, at the energy minimum)

**O=C(O)CCC(=O)/N=C\Oc1ccccc1, C11H11NO4**

Frequencies (harmonic, cm-1): 22, 27, 34, 51, 56, 70, 89, 143, 232, 263, 278, 319, 402, 419, 421, 452, 514, 521, 568, 575, 622, 634, 639, 676, 703, 710, 770, 815, 830, 848, 896, 926, 967, 984, 987, 1000, 1006, 1018, 1045, 1069, 1096, 1128, 1169, 1174, 1178, 1190, 1228, 1257, 1272, 1322, 1324, 1353, 1386, 1411, 1437, 1454, 1462, 1492, 1529, 1642, 1646, 1732, 1785, 1812, 3061, 3069, 3112, 3134, 3167, 3187, 3194, 3202, 3209, 3215, 3773
Zero-point energy: 5.666 eV
Entropy at 298.15 K (vibrations below 60 cm^-1 counted as 60): 520.7 J/(mol K)
Rotational constants (GHz): 0.936, 0.303, 0.246

27
O=C(O)CCC(=O)/N=C\Oc1ccccc1
O -0.84 2.23 0.13
C -1.93 2.45 0.60
O -2.83 3.25 -0.01
C -2.44 1.93 1.92
C -1.67 0.72 2.38
C -2.01 -0.51 1.56
O -3.00 -0.60 0.88
N -1.13 -1.59 1.76
C -0.17 -1.72 0.95
O 0.01 -0.87 -0.08
C 1.12 -1.02 -0.89
C 1.52 -2.26 -1.38
C 2.63 -2.33 -2.21
C 3.32 -1.17 -2.56
C 2.89 0.06 -2.08
C 1.79 0.15 -1.23
H -2.42 3.55 -0.83
H -2.34 2.75 2.63
H -3.50 1.71 1.82
H -0.59 0.89 2.31
H -1.89 0.49 3.42
H 0.57 -2.51 1.06
H 0.96 -3.15 -1.14
H 2.95 -3.28 -2.60
H 4.18 -1.23 -3.22
H 3.42 0.97 -2.35
H 1.43 1.09 -0.84

**CC(=S)OC[N+](=O)[O-], C3H5NO3S**

Frequencies (harmonic, cm-1): 47, 72, 96, 124, 308, 323, 347, 448, 523, 563, 614, 712, 737, 918, 973, 1037, 1093, 1158, 1218, 1290, 1322, 1384, 1409, 1412, 1467, 1484, 1490, 1642, 3052, 3115, 3122, 3185, 3197
Zero-point energy: 2.472 eV
Entropy at 298.15 K (vibrations below 60 cm^-1 counted as 60): 384.8 J/(mol K)
Rotational constants (GHz): 3.103, 1.176, 1.041

13
CC(=S)OC[N+](=O)[O-]
C -0.00 -2.10 0.75
C -0.50 -0.85 0.12
S -1.61 -0.75 -1.05
O 0.14 0.21 0.68
C -0.11 1.47 0.17
N 0.68 1.72 -1.10
O 0.49 2.82 -1.59
O 1.42 0.85 -1.50
H -0.53 -2.96 0.36
H -0.12 -2.04 1.83
H 1.06 -2.20 0.54
H 0.25 2.20 0.89
H -1.15 1.63 -0.10

**C#CCC[C@H](Br)N(C)C, C7H12BrN**

Frequencies (harmonic, cm-1): 37, 78, 103, 160, 164, 197, 226, 227, 270, 324, 330, 368, 441, 472, 550, 575, 643, 657, 811, 864, 908, 1005, 1048, 1075, 1078, 1122, 1134, 1174, 1184, 1222, 1224, 1296, 1356, 1370, 1384, 1443, 1447, 1476, 1483, 1489, 1492, 1505, 1509, 1529, 2174, 3001, 3005, 3044, 3059, 3096, 3103, 3105, 3113, 3137, 3145, 3149, 3462
Zero-point energy: 4.838 eV
Entropy at 298.15 K (vibrations below 60 cm^-1 counted as 60): 439.0 J/(mol K)
Rotational constants (GHz): 1.298, 0.794, 0.625

21
C#CCC[C@H](Br)N(C)C
C -1.79 2.30 2.25
C -2.04 1.60 1.29
C -2.30 0.74 0.14
C -1.24 -0.35 -0.02
C 0.15 0.20 -0.21
Br 0.15 1.09 -2.11
N 1.19 -0.70 -0.06
C 2.51 -0.10 -0.08
C 1.12 -1.92 -0.85
H -1.59 2.92 3.08
H -3.28 0.28 0.26
H -2.33 1.35 -0.76
H -1.22 -0.96 0.89
H -1.52 -0.99 -0.85
H 0.33 1.09 0.40
H 2.79 0.22 -1.09
H 2.53 0.77 0.57
H 3.24 -0.83 0.28
H 1.92 -2.58 -0.54
H 1.22 -1.70 -1.92
H 0.17 -2.43 -0.68